**Bond lengths and angles, computed (isolated molecules, atoms numbered as in the SMILES, hydrogens last)**

**C#CC[C@@H]1CCC=C[C@@H]1S(C)(=O)=O**

bond: length (Å)
C1#C2: 1.206
C2-C3: 1.462
C3-C4: 1.532
C4-C5: 1.526
C5-C6: 1.523
C6-C7: 1.498
C7=C8: 1.334
C8-C9: 1.504
C9-S10: 1.820
S10-C11: 1.769
S10=O12: 1.435
S10=O13: 1.437
C9-C4: 1.536
C1-H14: 1.062
C3-H15: 1.092
C3-H16: 1.091
C4-H17: 1.096
C5-H18: 1.090
C5-H19: 1.091
C6-H20: 1.095
C6-H21: 1.091
C7-H22: 1.083
C8-H23: 1.080
C9-H24: 1.094
C11-H25: 1.086
C11-H26: 1.084
C11-H27: 1.088

angle: value (degrees)
C1-C2-C3: 177.9
C2-C3-C4: 112.7
C3-C4-C5: 111.3
C3-C4-C9: 115.2
C5-C4-C9: 110.9
C4-C5-C6: 110.6
C5-C6-C7: 112.0
C6-C7-C8: 124.2
C7-C8-C9: 123.0
C8-C9-S10: 106.7
C8-C9-C4: 111.1
S10-C9-C4: 116.5
C9-S10-C11: 105.9
C9-S10-O12: 106.8

**C/C(=C\c1ccc(Cl)cc1)Oc1ccccc1**

bond: length (Å)
C1-C2: 1.490
C2=C3: 1.341
C3-C4: 1.468
C4:C5: 1.399
C5:C6: 1.390
C6:C7: 1.387
C7-Cl8: 1.732
C7:C9: 1.388
C9:C10: 1.387
C2-O11: 1.376
O11-C12: 1.382
C12:C13: 1.389
C13:C14: 1.389
C14:C15: 1.392
C15:C16: 1.390
C16:C17: 1.392
C10:C4: 1.400
C17:C12: 1.386
C1-H18: 1.085
C1-H19: 1.091
C1-H20: 1.089
C3-H21: 1.082
C5-H22: 1.081
C6-H23: 1.080
C9-H24: 1.080
C10-H25: 1.082
C13-H26: 1.081
C14-H27: 1.081
C15-H28: 1.080
C16-H29: 1.081
C17-H30: 1.081

angle: value (degrees)
C1-C2-C3: 127.9
C1-C2-O11: 109.2
C3-C2-O11: 122.9
C2-C3-C4: 126.1
C3-C4-C5: 123.3
C3-C4-C10: 118.8
C5-C4-C10: 117.8
C4-C5-C6: 121.3
C5-C6-C7: 119.4
C6-C7-Cl8: 119.6
C6-C7-C9: 120.8
Cl8-C7-C9: 119.6
C7-C9-C10: 119.1
C9-C10-C4: 121.6

**COC(=O)[C@@H](CBr)C(=O)NCCO**

bond: length (Å)
C1-O2: 1.436
O2-C3: 1.333
C3=O4: 1.208
C3-C5: 1.517
C5-C6: 1.523
C6-Br7: 1.945
C5-C8: 1.530
C8=O9: 1.229
C8-N10: 1.333
N10-C11: 1.457
C11-C12: 1.525
C12-O13: 1.407
C1-H14: 1.086
C1-H15: 1.086
C1-H16: 1.083
C5-H17: 1.095
C6-H18: 1.083
C6-H19: 1.082
N10-H20: 1.010
C11-H21: 1.088
C11-H22: 1.091
C12-H23: 1.096
C12-H24: 1.090
O13-H25: 0.968

angle: value (degrees)
C1-O2-C3: 114.8
O2-C3-O4: 123.0
O2-C3-C5: 109.8
O4-C3-C5: 127.2
C3-C5-C6: 110.8
C3-C5-C8: 118.7
C6-C5-C8: 108.9
C5-C6-Br7: 110.6
C5-C8-O9: 117.2
C5-C8-N10: 118.7
O9-C8-N10: 124.1
C8-N10-C11: 122.8
N10-C11-C12: 114.4
C11-C12-O13: 113.4

**N=CCCN**

bond: length (Å)
N1=C2: 1.273
C2-C3: 1.498
C3-C4: 1.525
C4-N5: 1.456
N1-H6: 1.017
C2-H7: 1.094
C3-H8: 1.095
C3-H9: 1.095
C4-H10: 1.090
C4-H11: 1.089
N5-H12: 1.011
N5-H13: 1.012

angle: value (degrees)
N1-C2-C3: 122.0
C2-C3-C4: 114.6
C3-C4-N5: 115.8